Bond strengths (calculated, isolated molecules, 298.15 K, ±2 kJ/mol):

FC=CCBr:

| bond | radicals formed | bond dissociation enthalpy (kJ/mol) |
| --- | --- | --- |
| C-F | [F] (fluorine atom) + [CH]=CCBr | 519.2 |
| C-C | [CH]=CF + [CH2]Br | 434.2 |
| C-Br | [CH2]C=CF + [Br] (bromine atom) | 232.3 |
| C-H | F[C]=CCBr + [H] (hydrogen atom) | 475.3 |
| C-H | FC=[C]CBr + [H] (hydrogen atom) | 465.9 |
| C-H | FC=C[CH]Br + [H] (hydrogen atom) | 361.6 |

CSCCCCCC(N)=O:

| bond | radicals formed | bond dissociation enthalpy (kJ/mol) |
| --- | --- | --- |
| C-S | [CH3] (methyl radical) + NC(=O)CCCCC[S] | 306.3 |
| C-S | C[S] + [CH2]CCCCC(N)=O | 306.1 |
| C-C | [CH2]SC + [CH2]CCCC(N)=O | 343.1 |
| C-C | [CH2]CSC + [CH2]CCC(N)=O | 371.5 |
| C-C | [CH2]CCSC + [CH2]CC(N)=O | 375.5 |
| C-C | [CH2]CCCSC + [CH2]C(N)=O | 363.2 |
| C-C | [CH2]CCCCSC + N[C]=O | 368.1 |
| C-N | CSCCCCC[C]=O + [NH2] (amino radical) | 413.9 |
| C-H | [CH2]SCCCCCC(N)=O + [H] (hydrogen atom) | 393.3 |
| C-H | CS[CH]CCCCC(N)=O + [H] (hydrogen atom) | 388.8 |
| C-H | CSC[CH]CCCC(N)=O + [H] (hydrogen atom) | 410.1 |
| C-H | CSCC[CH]CCC(N)=O + [H] (hydrogen atom) | 414.0 |
| C-H | CSCCC[CH]CC(N)=O + [H] (hydrogen atom) | 412.1 |
| C-H | CSCCCC[CH]C(N)=O + [H] (hydrogen atom) | 394.8 |
| N-H | CSCCCCCC([NH])=O + [H] (hydrogen atom) | 470.3 |

NCCC=CC(=O)CBr:

| bond | radicals formed | bond dissociation enthalpy (kJ/mol) |
| --- | --- | --- |
| C-N | [NH2] (amino radical) + [CH2]CC=CC(=O)CBr | 363.4 |
| C-C | [CH2]N + [CH2]C=CC(=O)CBr | 273.7 |
| C-C | [CH2]CN + [CH]=CC(=O)CBr | 431.1 |
| C-C | [CH]=CCCN + O=[C]CBr | 404.0 |
| C-C | NCCC=C[C]=O + [CH2]Br | 338.6 |
| C-Br | [CH2]C(=O)C=CCCN + [Br] (bromine atom) | 264.9 |
| N-H | [NH]CCC=CC(=O)CBr + [H] (hydrogen atom) | 420.6 |
| C-H | N[CH]CC=CC(=O)CBr + [H] (hydrogen atom) | 383.7 |
| C-H | NC[CH]C=CC(=O)CBr + [H] (hydrogen atom) | 350.4 |
| C-H | NCC[C]=CC(=O)CBr + [H] (hydrogen atom) | 447.6 |
| C-H | NCCC=[C]C(=O)CBr + [H] (hydrogen atom) | 455.1 |
| C-H | NCCC=CC(=O)[CH]Br + [H] (hydrogen atom) | 385.5 |

C#CCCCCN=[N+]=[N-]:

| bond | radicals formed | bond dissociation enthalpy (kJ/mol) |
| --- | --- | --- |
| C-C | [C]#C + [CH2]CCCN=[N+]=[N-] | 525.2 |
| C-C | C#C[CH2] + [CH2]CCN=[N+]=[N-] | 331.4 |
| C-C | C#CC[CH2] + [CH2]CN=[N+]=[N-] | 382.9 |
| C-C | C#CCC[CH2] + [CH2]N=[N+]=[N-] | 342.4 |
| C-N | C#CCCC[CH2] + [N]=[N+]=[N-] | 304.2 |
| C-H | [C]#CCCCCN=[N+]=[N-] + [H] (hydrogen atom) | 556.9 |
| C-H | C#C[CH]CCCN=[N+]=[N-] + [H] (hydrogen atom) | 371.6 |
| C-H | C#CC[CH]CCN=[N+]=[N-] + [H] (hydrogen atom) | 418.7 |
| C-H | C#CCC[CH]CN=[N+]=[N-] + [H] (hydrogen atom) | 417.2 |
| C-H | C#CCCC[CH]N=[N+]=[N-] + [H] (hydrogen atom) | 381.0 |

NC(=O)CCCCC[N+](=O)[O-]:

| bond | radicals formed | bond dissociation enthalpy (kJ/mol) |
| --- | --- | --- |
| C-N | [NH2] (amino radical) + O=[C]CCCCC[N+](=O)[O-] | 415.3 |
| C-C | N[C]=O + [CH2]CCCC[N+](=O)[O-] | 370.7 |
| C-C | [CH2]C(N)=O + [CH2]CCC[N+](=O)[O-] | 364.4 |
| C-C | [CH2]CC(N)=O + [CH2]CC[N+](=O)[O-] | 379.3 |
| C-C | [CH2]CCC(N)=O + [CH2]C[N+](=O)[O-] | 384.3 |
| C-C | [CH2]CCCC(N)=O + [CH2][N+](=O)[O-] | 383.9 |
| N-H | [NH]C(=O)CCCCC[N+](=O)[O-] + [H] (hydrogen atom) | 470.7 |
| C-H | NC(=O)[CH]CCCC[N+](=O)[O-] + [H] (hydrogen atom) | 396.8 |
| C-H | NC(=O)C[CH]CCC[N+](=O)[O-] + [H] (hydrogen atom) | 410.9 |
| C-H | NC(=O)CC[CH]CC[N+](=O)[O-] + [H] (hydrogen atom) | 414.7 |
| C-H | NC(=O)CCC[CH]C[N+](=O)[O-] + [H] (hydrogen atom) | 417.1 |
| C-H | NC(=O)CCCC[CH][N+](=O)[O-] + [H] (hydrogen atom) | 403.6 |
| C-N | [CH2]CCCCC(N)=O + O=[N+][O-] | 264.0 |

CS(=O)(=O)c1ccc(S)cn1:

| bond | radicals formed | bond dissociation enthalpy (kJ/mol) |
| --- | --- | --- |
| C-S | [CH3] (methyl radical) + O=[S](=O)c1ccc(S)cn1 | 305.5 |
| C-S | C[S](=O)=O + Sc1cc[c]nc1 | 323.6 |
| C-S | CS(=O)(=O)c1cc[c]cn1 + [SH] (sulfanyl radical) | 370.3 |
| C-H | [CH2]S(=O)(=O)c1ccc(S)cn1 + [H] (hydrogen atom) | 438.2 |
| C-H | CS(=O)(=O)c1[c]cc(S)cn1 + [H] (hydrogen atom) | 484.8 |
| C-H | CS(=O)(=O)c1c[c]c(S)cn1 + [H] (hydrogen atom) | 472.4 |
| S-H | CS(=O)(=O)c1ccc([S])cn1 + [H] (hydrogen atom) | 344.0 |
| C-H | CS(=O)(=O)c1ccc(S)[c]n1 + [H] (hydrogen atom) | 453.2 |